Calculated molecules in contact (isolated molecules, best geometry found, against the relaxed molecules far apart, from a machine-learned potential, ±0.4 kJ/mol)

pair	interaction energy (kJ/mol)	closest contact
C=CC(=C)Cl with fluoroform, FC(F)F	-12.2	C···H 2.81 Å
C=CP with dimethylamine, CNC	-15.6	H···N 2.71 Å
N#C/C=C/CF with thiophene, c1ccsc1	-22.5	H···C 2.69 Å
ClC/C=C/Br with phenol, Oc1ccccc1	-24.2	H···C 2.70 Å
pyrrole, c1cc[nH]c1 with acetic acid, CC(=O)O	-27.0	H···O 2.00 Å
hydrogen bromide, Br with acetamide, CC(N)=O	-33.0	H···O 1.73 Å
N#C[SiH2]CCO with dimethyl sulfide, CSC	-35.8	H···S 2.33 Å
acetate, CC(=O)[O-] with nitromethane, C[N+](=O)[O-]	-80.1	O···H 2.04 Å